# Conformers, calculated (isolated molecules, atoms numbered as in the SMILES, hydrogens last, ±0.1 kcal/mol)

## COC/N=C/CN

conformer: shape | relative energy (kcal/mol)
1: C1-O2-C3-N4 -83°; O2-C3-N4-C5 -8°; N4-C5-C6-N7 0°; C5-C6-N7-H16 -57° | 0.00
2: C1-O2-C3-N4 180°; O2-C3-N4-C5 0°; N4-C5-C6-N7 -1°; C5-C6-N7-H16 -57° | 0.02
3: C1-O2-C3-N4 69°; O2-C3-N4-C5 128°; N4-C5-C6-N7 2°; C5-C6-N7-H16 -55° | 0.70
4: C1-O2-C3-N4 -69°; O2-C3-N4-C5 -127°; N4-C5-C6-N7 -120°; C5-C6-N7-H16 -62° | 1.87

17
COC/N=C/CN conformer 1, 0.00 kcal/mol
C -1.82 -1.82 -0.17
O -1.16 -1.45 1.02
C -1.15 -0.06 1.22
N -0.10 0.69 0.55
C 0.82 0.06 -0.04
C 1.95 0.77 -0.73
N 1.93 2.22 -0.68
H -1.74 -2.90 -0.26
H -1.36 -1.35 -1.05
H -2.88 -1.54 -0.14
H -1.02 0.11 2.29
H -2.10 0.38 0.91
H 0.84 -1.04 -0.07
H 1.96 0.46 -1.78
H 2.88 0.41 -0.31
H 1.06 2.55 -1.06
H 1.91 2.51 0.29

17
COC/N=C/CN conformer 2, 0.02 kcal/mol
C 0.45 2.87 1.08
O -0.03 1.58 0.76
C 0.87 0.91 -0.10
N 0.45 -0.41 -0.46
C -0.65 -0.85 -0.01
C -1.13 -2.24 -0.36
N -0.29 -3.01 -1.25
H -0.28 3.32 1.74
H 0.55 3.48 0.18
H 1.42 2.82 1.58
H 1.85 0.83 0.38
H 1.00 1.49 -1.02
H -1.29 -0.26 0.65
H -2.13 -2.15 -0.80
H -1.28 -2.79 0.57
H -0.15 -2.50 -2.10
H 0.64 -3.08 -0.84

17
COC/N=C/CN conformer 3, 0.70 kcal/mol
C 0.90 -0.30 2.61
O 0.89 -1.34 1.65
C -0.24 -1.30 0.83
N -0.22 -0.14 -0.05
C -0.40 -0.36 -1.28
C -0.41 0.74 -2.30
N -0.17 2.08 -1.81
H 0.01 -0.36 3.25
H 0.94 0.68 2.14
H 1.79 -0.45 3.22
H -1.15 -1.23 1.44
H -0.25 -2.24 0.27
H -0.55 -1.38 -1.67
H 0.33 0.50 -3.07
H -1.38 0.71 -2.81
H -0.83 2.28 -1.07
H 0.74 2.11 -1.36

17
COC/N=C/CN conformer 4, 1.87 kcal/mol
C -2.72 0.93 0.75
O -1.61 0.58 1.55
C -0.41 1.08 1.05
N -0.04 0.41 -0.19
C 1.13 -0.08 -0.24
C 1.63 -0.82 -1.44
N 2.02 -2.20 -1.15
H -2.63 0.51 -0.26
H -2.83 2.01 0.68
H -3.60 0.51 1.23
H 0.34 0.94 1.83
H -0.51 2.15 0.83
H 1.82 -0.01 0.62
H 0.86 -0.81 -2.20
H 2.50 -0.30 -1.85
H 2.79 -2.22 -0.49
H 1.25 -2.69 -0.73

## COC/N=C\CN

1: C1-O2-C3-N4 66°; O2-C3-N4-C5 175°; N4-C5-C6-N7 -173°; C5-C6-N7-H16 -174° | 0.00
2: C1-O2-C3-N4 -66°; O2-C3-N4-C5 -174°; N4-C5-C6-N7 179°; C5-C6-N7-H16 60° | 0.10
3: C1-O2-C3-N4 70°; O2-C3-N4-C5 59°; N4-C5-C6-N7 -100°; C5-C6-N7-H16 77° | 0.98
4: C1-O2-C3-N4 -174°; O2-C3-N4-C5 -58°; N4-C5-C6-N7 96°; C5-C6-N7-H16 60° | 1.34

17
COC/N=C\CN conformer 1, 0.00 kcal/mol
C 0.09 -2.17 2.22
O 0.40 -2.27 0.84
C 0.01 -1.14 0.13
N 0.77 0.03 0.53
C 0.59 1.11 -0.12
C -0.35 1.32 -1.27
N -0.15 2.65 -1.84
H 0.41 -3.09 2.68
H -0.98 -2.05 2.36
H 0.62 -1.33 2.67
H 0.18 -1.38 -0.93
H -1.06 -0.94 0.28
H 1.15 1.98 0.20
H -0.23 0.50 -1.99
H -1.38 1.26 -0.90
H -0.84 2.83 -2.56
H 0.76 2.70 -2.29

17
COC/N=C\CN conformer 2, 0.10 kcal/mol
C 0.39 -0.34 -3.03
O -0.37 0.64 -2.35
C -0.11 0.63 -0.98
N -0.56 -0.60 -0.36
C -0.50 -0.68 0.91
C 0.00 0.39 1.86
N -0.06 0.05 3.27
H 0.15 -1.34 -2.68
H 0.15 -0.25 -4.08
H 1.46 -0.15 -2.90
H 0.96 0.77 -0.79
H -0.65 1.49 -0.57
H -0.84 -1.61 1.37
H 1.04 0.63 1.61
H -0.56 1.30 1.70
H 0.49 -0.78 3.47
H -1.01 -0.16 3.55

17
COC/N=C\CN conformer 3, 0.98 kcal/mol
C 2.16 -0.12 -0.19
O 0.95 -0.22 -0.93
C 0.25 -1.40 -0.63
N -0.33 -1.41 0.71
C -1.15 -0.48 1.00
C -1.64 0.64 0.12
N -0.91 1.86 0.47
H 1.96 -0.06 0.88
H 2.66 0.78 -0.52
H 2.80 -0.99 -0.38
H -0.53 -1.50 -1.39
H 0.92 -2.26 -0.70
H -1.54 -0.48 2.02
H -1.57 0.37 -0.94
H -2.69 0.81 0.35
H 0.02 1.80 0.06
H -1.36 2.66 0.06

17
COC/N=C\CN conformer 4, 1.34 kcal/mol
C 1.96 -0.42 -1.30
O 1.07 -0.30 -0.21
C 0.93 1.05 0.18
N 0.12 1.13 1.38
C -1.06 0.66 1.34
C -1.76 -0.03 0.19
N -1.67 -1.49 0.27
H 2.95 -0.03 -1.04
H 2.04 -1.47 -1.54
H 1.59 0.13 -2.18
H 1.91 1.46 0.40
H 0.48 1.63 -0.63
H -1.63 0.73 2.27
H -2.81 0.25 0.21
H -1.34 0.28 -0.76
H -2.10 -1.83 1.13
H -0.69 -1.74 0.30

## COC/N=C\CNC(C)=O

1: C1-O2-C3-N4 -73°; O2-C3-N4-C5 -34°; N4-C5-C6-N7 -48°; C5-C6-N7-C8 -74°; C6-N7-C8-C9 175°; hydrogen bond N7-H···O2 2.18 Å | 0.00
2: C1-O2-C3-N4 -69°; O2-C3-N4-C5 -61°; N4-C5-C6-N7 90°; C5-C6-N7-C8 84°; C6-N7-C8-C9 -175° | 0.50
3: C1-O2-C3-N4 -66°; O2-C3-N4-C5 -86°; N4-C5-C6-N7 66°; C5-C6-N7-C8 145°; C6-N7-C8-C9 177°; hydrogen bond N7-H···O2 2.02 Å | 0.71
4: C1-O2-C3-N4 -70°; O2-C3-N4-C5 -62°; N4-C5-C6-N7 -126°; C5-C6-N7-C8 76°; C6-N7-C8-C9 -179° | 1.07
5: C1-O2-C3-N4 -67°; O2-C3-N4-C5 -172°; N4-C5-C6-N7 87°; C5-C6-N7-C8 -115°; C6-N7-C8-C9 178° | 2.24

## COC/N=C\CSC

1: C1-O2-C3-N4 66°; O2-C3-N4-C5 169°; N4-C5-C6-S7 -115°; C5-C6-S7-C8 66° | 0.00
2: C1-O2-C3-N4 -65°; O2-C3-N4-C5 -174°; N4-C5-C6-S7 -115°; C5-C6-S7-C8 65° | 0.18
3: C1-O2-C3-N4 70°; O2-C3-N4-C5 70°; N4-C5-C6-S7 -126°; C5-C6-S7-C8 67° | 0.71
4: C1-O2-C3-N4 -69°; O2-C3-N4-C5 -60°; N4-C5-C6-S7 -118°; C5-C6-S7-C8 67° | 0.76

19
COC/N=C\CSC conformer 1, 0.00 kcal/mol
C -2.48 -0.19 -2.09
O -1.76 0.75 -1.32
C -1.07 0.15 -0.26
N -0.02 -0.72 -0.76
C 0.85 -1.18 0.04
C 0.98 -0.93 1.52
S 2.54 -0.06 1.85
C 2.18 1.50 1.02
H -1.81 -0.93 -2.54
H -3.22 -0.71 -1.47
H -2.99 0.36 -2.87
H -1.76 -0.44 0.36
H -0.67 0.97 0.33
H 1.62 -1.82 -0.38
H 0.15 -0.37 1.93
H 1.07 -1.87 2.05
H 1.94 1.34 -0.03
H 3.09 2.10 1.09
H 1.37 2.03 1.52

19
COC/N=C\CSC conformer 2, 0.18 kcal/mol
C -0.11 -2.25 1.89
O -0.80 -1.06 2.20
C -0.68 -0.10 1.19
N 0.69 0.34 1.06
C 0.97 1.29 0.27
C 0.04 2.05 -0.63
S 0.49 1.77 -2.37
C 0.15 0.01 -2.47
H -0.28 -2.94 2.71
H 0.96 -2.07 1.77
H -0.50 -2.70 0.96
H -1.34 0.72 1.49
H -1.03 -0.52 0.24
H 2.02 1.59 0.20
H -1.00 1.80 -0.48
H 0.17 3.12 -0.48
H 0.73 -0.55 -1.74
H -0.91 -0.19 -2.34
H 0.44 -0.31 -3.47

19
COC/N=C\CSC conformer 3, 0.71 kcal/mol
C -1.18 -0.93 -1.65
O -1.36 -0.59 -0.28
C -0.78 -1.54 0.57
N 0.69 -1.52 0.53
C 1.28 -0.51 1.04
C 0.68 0.71 1.68
S 1.33 2.21 0.90
C 0.61 2.03 -0.74
H -1.67 -0.15 -2.23
H -1.66 -1.89 -1.87
H -0.13 -0.99 -1.91
H -1.09 -2.55 0.29
H -1.15 -1.33 1.57
H 2.37 -0.51 0.99
H -0.40 0.73 1.65
H 1.02 0.78 2.71
H 0.99 1.14 -1.24
H -0.47 1.98 -0.68
H 0.91 2.91 -1.31

19
COC/N=C\CSC conformer 4, 0.76 kcal/mol
C 1.64 -1.49 -1.92
O 1.06 -0.26 -1.51
C 1.35 0.04 -0.17
N 0.70 -0.84 0.79
C -0.57 -0.89 0.79
C -1.55 -0.11 -0.04
S -2.58 0.90 1.05
C -1.32 2.04 1.64
H 1.42 -1.61 -2.98
H 1.22 -2.33 -1.37
H 2.72 -1.47 -1.78
H 1.04 1.07 -0.02
H 2.43 -0.03 -0.01
H -1.03 -1.55 1.53
H -1.07 0.50 -0.80
H -2.24 -0.80 -0.53
H -0.52 1.51 2.15
H -0.91 2.63 0.82
H -1.80 2.71 2.35

## COC/N=C/Cc1ccccc1

1: C1-O2-C3-N4 -83°; O2-C3-N4-C5 -8°; N4-C5-C6-C7 -113°; C5-C6-C7-C8 -105° | 0.00
2: C1-O2-C3-N4 178°; O2-C3-N4-C5 -1°; N4-C5-C6-C7 116°; C5-C6-C7-C8 108° | 0.49
3: C1-O2-C3-N4 68°; O2-C3-N4-C5 128°; N4-C5-C6-C7 117°; C5-C6-C7-C8 -62° | 0.90
4: C1-O2-C3-N4 69°; O2-C3-N4-C5 129°; N4-C5-C6-C7 -114°; C5-C6-C7-C8 69° | 0.94
5: C1-O2-C3-N4 -66°; O2-C3-N4-C5 135°; N4-C5-C6-C7 -114°; C5-C6-C7-C8 -111° | 1.33

## COC/N=C\Cc1ccccc1

1: C1-O2-C3-N4 65°; O2-C3-N4-C5 62°; N4-C5-C6-C7 -116°; C5-C6-C7-C8 -80° | 0.00
2: C1-O2-C3-N4 -66°; O2-C3-N4-C5 -66°; N4-C5-C6-C7 119°; C5-C6-C7-C8 -87° | 0.03
3: C1-O2-C3-N4 -66°; O2-C3-N4-C5 -170°; N4-C5-C6-C7 126°; C5-C6-C7-C8 -64° | 0.04
4: C1-O2-C3-N4 65°; O2-C3-N4-C5 175°; N4-C5-C6-C7 121°; C5-C6-C7-C8 105° | 0.13
5: C1-O2-C3-N4 65°; O2-C3-N4-C5 172°; N4-C5-C6-C7 106°; C5-C6-C7-C8 80° | 0.28